Enthalpies of homolysis of CN(C)C(C)(C)CC1CC1 (calculated, gas phase, 298.15 K, ±2 kJ/mol):

{"bond": "C-N", "radicals_formed": "[CH3] + C[N]C(C)(C)CC1CC1", "enthalpy_of_homolysis_kj_per_mol": 316.9}
{"bond": "C-N", "radicals_formed": "C[N]C + C[C](C)CC1CC1", "enthalpy_of_homolysis_kj_per_mol": 311.3}
{"bond": "C-C", "radicals_formed": "C[C](CC1CC1)N(C)C + [CH3]", "enthalpy_of_homolysis_kj_per_mol": 335.9}
{"bond": "C-C", "radicals_formed": "C[C](C)N(C)C + [CH2]C1CC1", "enthalpy_of_homolysis_kj_per_mol": 321.2}
{"bond": "C-C", "radicals_formed": "[CH2]C(C)(C)N(C)C + [CH]1CC1", "enthalpy_of_homolysis_kj_per_mol": 409.1}
{"bond": "C-H", "radicals_formed": "[CH2]N(C)C(C)(C)CC1CC1 + [H]", "enthalpy_of_homolysis_kj_per_mol": 380.5}
{"bond": "C-H", "radicals_formed": "[CH2]C(C)(CC1CC1)N(C)C + [H]", "enthalpy_of_homolysis_kj_per_mol": 423.9}
{"bond": "C-H", "radicals_formed": "CN(C)C(C)(C)[CH]C1CC1 + [H]", "enthalpy_of_homolysis_kj_per_mol": 400.6}
{"bond": "C-H", "radicals_formed": "CN(C)C(C)(C)C[C]1CC1 + [H]", "enthalpy_of_homolysis_kj_per_mol": 444.8}
{"bond": "C-H", "radicals_formed": "CN(C)C(C)(C)CC1[CH]C1 + [H]", "enthalpy_of_homolysis_kj_per_mol": 453.6}